Calculated reaction thermochemistry (isolated molecules, 298.15 K, ±0.7 kcal/mol)

{"reaction": "O=[N+]([O-])c1ccc(F)nc1 + chlorine, ClCl -> O=[N+]([O-])c1cnc(F)cc1Cl + hydrogen chloride, Cl", "type": "chlorination of the aromatic ring", "heat_of_reaction_kcal_per_mol": -21.7}
{"reaction": "O=[N+]([O-])c1ccc(F)nc1 + nitric acid, O[N+](=O)[O-] -> O=[N+]([O-])c1cnc(F)cc1[N+](=O)[O-] + water, O", "type": "nitration of the aromatic ring with nitric acid", "heat_of_reaction_kcal_per_mol": -15.9}
{"reaction": "O=[N+]([O-])c1ccc(F)nc1 + chlorine, ClCl -> O=[N+]([O-])c1ccc(F)nc1Cl + hydrogen chloride, Cl", "type": "chlorination of the aromatic ring", "heat_of_reaction_kcal_per_mol": -23.1}
{"reaction": "O=[N+]([O-])c1ccc(F)nc1 + 3 hydrogen, [H][H] -> Nc1ccc(F)nc1 + 2 water, O", "type": "reduction of the nitro group with hydrogen", "heat_of_reaction_kcal_per_mol": -110.8}
{"reaction": "O=[N+]([O-])c1ccc(O)nc1 + chlorine, ClCl -> O=[N+]([O-])c1cnc(O)c(Cl)c1 + hydrogen chloride, Cl", "type": "chlorination of the aromatic ring", "heat_of_reaction_kcal_per_mol": -25.4}
{"reaction": "O=[N+]([O-])c1ccc(O)nc1 + chlorine, ClCl -> O=[N+]([O-])c1ccc(O)nc1Cl + hydrogen chloride, Cl", "type": "chlorination of the aromatic ring", "heat_of_reaction_kcal_per_mol": -23.4}
{"reaction": "O=[N+]([O-])c1ccc(O)nc1 + nitric acid, O[N+](=O)[O-] -> O=[N+]([O-])c1cnc(O)cc1[N+](=O)[O-] + water, O", "type": "nitration of the aromatic ring with nitric acid", "heat_of_reaction_kcal_per_mol": -16.9}
{"reaction": "O=[N+]([O-])c1ccc(O)nc1 + nitric acid, O[N+](=O)[O-] -> O=[N+]([O-])c1cnc(O)c([N+](=O)[O-])c1 + water, O", "type": "nitration of the aromatic ring with nitric acid", "heat_of_reaction_kcal_per_mol": -24.2}
{"reaction": "O=[N+]([O-])c1ccc(S)cn1 + chlorine, ClCl -> O=[N+]([O-])c1ncc(S)cc1Cl + hydrogen chloride, Cl", "type": "chlorination of the aromatic ring", "heat_of_reaction_kcal_per_mol": -22.4}
{"reaction": "O=[N+]([O-])c1ccc(S)cn1 + nitric acid, O[N+](=O)[O-] -> O=[N+]([O-])c1cc(S)cnc1[N+](=O)[O-] + water, O", "type": "nitration of the aromatic ring with nitric acid", "heat_of_reaction_kcal_per_mol": -17.9}
{"reaction": "O=[N+]([O-])c1ccc(S)cn1 + nitric acid, O[N+](=O)[O-] -> O=[N+]([O-])c1ccc(S)c([N+](=O)[O-])n1 + water, O", "type": "nitration of the aromatic ring with nitric acid", "heat_of_reaction_kcal_per_mol": -23.6}
{"reaction": "O=[N+]([O-])c1ccc(S)cn1 + 3 hydrogen, [H][H] -> Nc1ccc(S)cn1 + 2 water, O", "type": "reduction of the nitro group with hydrogen", "heat_of_reaction_kcal_per_mol": -117.4}
{"reaction": "O=[N+]([O-])c1ccc([N+](=O)[O-])nc1 + nitric acid, O[N+](=O)[O-] -> O=[N+]([O-])c1cnc([N+](=O)[O-])c([N+](=O)[O-])c1 + water, O", "type": "nitration of the aromatic ring with nitric acid", "heat_of_reaction_kcal_per_mol": -16.5}
{"reaction": "O=[N+]([O-])c1ccc([N+](=O)[O-])nc1 + 3 hydrogen, [H][H] -> Nc1ccc([N+](=O)[O-])nc1 + 2 water, O", "type": "reduction of the nitro group with hydrogen", "heat_of_reaction_kcal_per_mol": -116.0}
{"reaction": "O=[N+]([O-])c1ccc([N+](=O)[O-])nc1 + chlorine, ClCl -> O=[N+]([O-])c1cnc([N+](=O)[O-])c(Cl)c1 + hydrogen chloride, Cl", "type": "chlorination of the aromatic ring", "heat_of_reaction_kcal_per_mol": -22.3}
{"reaction": "O=[N+]([O-])c1ccc([N+](=O)[O-])nc1 + 3 hydrogen, [H][H] -> Nc1ccc([N+](=O)[O-])cn1 + 2 water, O", "type": "reduction of the nitro group with hydrogen", "heat_of_reaction_kcal_per_mol": -122.9}